Calculated geometry (gas phase, Å, at the energy minimum):

C[C@@]1(OC(=O)[C@@H]2CN[C@H]3CCCS[C@@H]32)S[C@H]1[N+](=O)[O-], C11H16N2O4S2:

35
C[C@@]1(OC(=O)[C@@H]2CN[C@H]3CCCS[C@@H]32)S[C@H]1[N+](=O)[O-] C11H16N2O4S2
C -0.076 -1.443 0.883
C -1.790 2.348 3.027
C 1.331 -1.580 -1.035
H 1.419 0.081 -3.247
N 1.792 -2.609 -0.106
H 0.710 -3.355 1.547
O 1.313 0.441 1.498
H 0.507 2.607 0.428
O -1.858 4.690 2.975
H -1.217 2.778 0.062
H 1.743 -1.973 1.942
N -2.491 3.656 2.887
S -0.981 -0.120 -1.476
H 2.794 -2.569 0.018
H 2.579 -2.054 -2.721
C -0.586 -0.675 -3.158
C 0.224 -0.044 1.360
H -0.629 -2.416 -0.941
O -0.933 0.628 1.611
C 1.517 -1.940 -2.495
H 1.052 -1.153 -4.445
H 1.794 -0.603 -0.844
O -3.689 3.564 2.664
H -2.501 1.599 3.342
C -0.137 -1.482 -0.654
H -1.129 -1.603 -3.347
S -0.118 2.289 3.624
H -1.016 -1.762 1.325
H -0.419 3.922 1.173
C -0.796 1.981 1.983
H -0.993 0.090 -3.818
H 1.044 -2.909 -2.677
C 0.906 -0.871 -3.401
C 1.093 -2.403 1.180
C -0.459 2.891 0.837

Rotational constants (GHz): 0.660, 0.177, 0.154

C[C@@]1(OC(=O)[C@@H]2CN[C@H]3CCCS[C@H]32)S[C@@H]1[N+](=O)[O-], C11H16N2O4S2:

35
C[C@@]1(OC(=O)[C@@H]2CN[C@H]3CCCS[C@H]32)S[C@@H]1[N+](=O)[O-] C11H16N2O4S2
O 0.003 0.009 1.805
H -0.736 0.179 5.076
C 1.694 -0.297 0.188
H -0.787 0.139 -4.625
H -0.594 1.006 -0.466
C -0.092 0.100 -3.783
H -0.118 1.468 4.021
H -1.695 0.175 -2.364
H 0.762 -1.796 -4.411
C 0.058 0.690 -1.286
H -0.560 -1.945 -3.253
O -3.176 0.893 1.334
H -1.039 1.752 -2.765
H 1.792 1.351 -2.074
C -0.115 0.395 4.211
H -0.121 -1.361 -0.502
C 0.308 -1.343 -3.531
C -0.766 0.717 -2.562
C 0.641 -0.678 -0.877
H 0.792 0.672 -4.073
N 1.205 1.594 -1.282
C 1.925 1.232 -0.062
H -2.803 -0.071 3.534
O 1.750 -1.291 2.391
C -0.649 -0.317 3.003
S 1.555 -1.469 -2.230
H 1.512 1.805 0.768
C -2.116 -0.485 2.811
S -1.265 -2.008 3.133
N -2.624 -0.192 1.437
H 0.901 0.066 4.409
H 2.613 -0.866 0.063
O -2.446 -0.992 0.540
H 2.982 1.469 -0.149
C 1.208 -0.604 1.573

Rotational constants (GHz): 0.538, 0.233, 0.206

C[C@@]1(OC(=O)c2cc(CCO)sn2)CON(C(F)F)[C@H]1NO, C11H15F2N3O5S:

37
C[C@@]1(OC(=O)c2cc(CCO)sn2)CON(C(F)F)[C@H]1NO C11H15F2N3O5S
O -1.724 -4.207 -1.276
O -0.344 -0.690 -0.156
H -0.668 -1.302 -2.339
C 0.008 -2.967 0.584
C -0.649 4.442 3.119
H -1.621 4.783 3.478
C 1.659 -1.908 -1.014
N -1.629 1.525 0.634
H -2.443 -2.402 -1.403
C 0.699 -2.575 -3.940
O 1.734 -3.019 -1.906
O 1.342 5.253 1.957
C 0.081 2.190 2.077
H -0.037 4.197 3.986
H 1.301 4.536 1.321
C 0.213 -1.969 -0.534
F 1.263 -1.329 -3.971
C -0.805 3.218 2.274
H 2.389 -2.084 -0.233
H -1.047 -3.072 0.822
N -1.770 -2.943 -1.936
C -0.488 -2.277 -1.875
H -0.264 -2.529 -4.446
S -2.170 2.926 1.284
H 1.033 2.084 2.572
H 0.388 -3.938 0.280
C 0.308 0.031 0.757
C -0.437 1.261 1.141
O 1.380 -0.251 1.231
H 0.108 6.449 2.993
H -0.587 5.851 1.483
H 0.550 -2.625 1.463
C 0.024 5.577 2.348
H 1.865 -0.967 -1.529
F 1.536 -3.382 -4.606
H -1.699 -4.822 -2.013
N 0.496 -3.064 -2.625

Rotational constants (GHz): 0.539, 0.107, 0.102